Bond strengths, calculated (gas phase, 298.15 K, machine-learned potential, ±2 kJ/mol):

FC(F)(F)c1ccc(N2C=CNC=C2)cc1:

bond,radicals formed,bond dissociation enthalpy (kJ/mol)
C-F,fluorine atom ([F]) + F[C](F)c1ccc(N2C=CNC=C2)cc1,500.2
C-C,F[C](F)F + [c]1ccc(N2C=CNC=C2)cc1,474.1
C-N,FC(F)(F)c1cc[c]cc1 + C1=CNC=C[N]1,274.5
C-H,FC(F)(F)c1[c]cc(N2C=CNC=C2)cc1 + hydrogen atom ([H]),475.2
C-H,FC(F)(F)c1c[c]c(N2C=CNC=C2)cc1 + hydrogen atom ([H]),469.9
C-H,FC(F)(F)c1ccc(N2[C]=CNC=C2)cc1 + hydrogen atom ([H]),420.8
C-H,FC(F)(F)c1ccc(N2C=[C]NC=C2)cc1 + hydrogen atom ([H]),425.5
N-H,FC(F)(F)c1ccc(N2C=C[N]C=C2)cc1 + hydrogen atom ([H]),267.8

FC(F)N1C=CNC=C1:

bond,radicals formed,bond dissociation enthalpy (kJ/mol)
C-F,fluorine atom ([F]) + F[CH]N1C=CNC=C1,493.5
C-N,F[CH]F + C1=CNC=C[N]1,242.5
C-H,F[C](F)N1C=CNC=C1 + hydrogen atom ([H]),412.1
C-H,FC(F)N1[C]=CNC=C1 + hydrogen atom ([H]),417.3
C-H,FC(F)N1C=[C]NC=C1 + hydrogen atom ([H]),431.9
N-H,FC(F)N1C=C[N]C=C1 + hydrogen atom ([H]),276.7

N#CCN1C=CNC=C1:

bond,radicals formed,bond dissociation enthalpy (kJ/mol)
C-C,[C]#N + [CH2]N1C=CNC=C1,450.0
C-N,[CH2]C#N + C1=CNC=C[N]1,160.3
C-H,N#C[CH]N1C=CNC=C1 + hydrogen atom ([H]),323.1
C-H,N#CCN1[C]=CNC=C1 + hydrogen atom ([H]),415.9
C-H,N#CCN1C=[C]NC=C1 + hydrogen atom ([H]),428.3
N-H,N#CCN1C=C[N]C=C1 + hydrogen atom ([H]),272.9